# Computed conformers (gas phase, atoms numbered as in the SMILES, hydrogens last, ±0.4 kJ/mol)

## OC[C@@H]1CC[C@@H](Br)C1

{"conformer": "1", "shape": "H9-O1-C2-C3 -178°; O1-C2-C3-C4 57°", "delta_e_kj_per_mol": 0.00}
{"conformer": "2", "shape": "H9-O1-C2-C3 -71°; O1-C2-C3-C4 59°", "delta_e_kj_per_mol": 2.10}
{"conformer": "3", "shape": "H9-O1-C2-C3 62°; O1-C2-C3-C4 176°", "delta_e_kj_per_mol": 2.67}
{"conformer": "4", "shape": "H9-O1-C2-C3 178°; O1-C2-C3-C4 62°", "delta_e_kj_per_mol": 3.06}
{"conformer": "5", "shape": "H9-O1-C2-C3 77°; O1-C2-C3-C4 61°", "delta_e_kj_per_mol": 6.07}

## OC[C@@H]1CC[C@H](Br)C1

{"conformer": "1", "shape": "H9-O1-C2-C3 -175°; O1-C2-C3-C4 -176°", "delta_e_kj_per_mol": 0.00}
{"conformer": "2", "shape": "H9-O1-C2-C3 44°; O1-C2-C3-C4 53°", "delta_e_kj_per_mol": 0.97}
{"conformer": "3", "shape": "H9-O1-C2-C3 65°; O1-C2-C3-C4 -178°", "delta_e_kj_per_mol": 1.62}
{"conformer": "4", "shape": "H9-O1-C2-C3 -42°; O1-C2-C3-C4 74°", "delta_e_kj_per_mol": 2.51}
{"conformer": "5", "shape": "H9-O1-C2-C3 -180°; O1-C2-C3-C4 59°", "delta_e_kj_per_mol": 8.15}

## NC(=O)[C@@H]1C(=O)N[C@H]1CC(=O)O

{"conformer": "1", "shape": "H13-N1-C2-O3 -169°; N1-C2-C4-C5 -40°; N7-C8-C9-C10 -65°; C8-C9-C10-O11 8°; C9-C10-O12-H20 -179°; hydrogen bond N1-H···O6 2.24 Å", "delta_e_kj_per_mol": 0.00}
{"conformer": "2", "shape": "H13-N1-C2-O3 -167°; N1-C2-C4-C5 -43°; N7-C8-C9-C10 -72°; C8-C9-C10-O11 -160°; C9-C10-O12-H20 179°; hydrogen bond N1-H···O6 2.26 Å", "delta_e_kj_per_mol": 8.54}
{"conformer": "3", "shape": "H13-N1-C2-O3 -166°; N1-C2-C4-C5 -46°; N7-C8-C9-C10 47°; C8-C9-C10-O11 70°; C9-C10-O12-H20 178°; hydrogen bond N1-H···O6 2.29 Å", "delta_e_kj_per_mol": 8.91}
{"conformer": "4", "shape": "H13-N1-C2-O3 -174°; N1-C2-C4-C5 -35°; N7-C8-C9-C10 179°; C8-C9-C10-O11 167°; C9-C10-O12-H20 0°; hydrogen bond N1-H···O6 2.29 Å; hydrogen bond O12-H···O3 1.79 Å", "delta_e_kj_per_mol": 12.53}

## OCCCC(=S)C(F)F

{"conformer": "1", "shape": "H10-O1-C2-C3 -81°; O1-C2-C3-C4 54°; C2-C3-C4-C5 59°; C3-C4-C5-S6 -87°; C4-C5-C7-F8 62°", "delta_e_kj_per_mol": 0.00}
{"conformer": "2", "shape": "H10-O1-C2-C3 179°; O1-C2-C3-C4 61°; C2-C3-C4-C5 180°; C3-C4-C5-S6 81°; C4-C5-C7-F8 -63°", "delta_e_kj_per_mol": 3.46}
{"conformer": "3", "shape": "H10-O1-C2-C3 66°; O1-C2-C3-C4 60°; C2-C3-C4-C5 -177°; C3-C4-C5-S6 -83°; C4-C5-C7-F8 -52°", "delta_e_kj_per_mol": 3.97}
{"conformer": "4", "shape": "H10-O1-C2-C3 -163°; O1-C2-C3-C4 64°; C2-C3-C4-C5 70°; C3-C4-C5-S6 55°; C4-C5-C7-F8 -53°", "delta_e_kj_per_mol": 4.23}
{"conformer": "5", "shape": "H10-O1-C2-C3 173°; O1-C2-C3-C4 -61°; C2-C3-C4-C5 -63°; C3-C4-C5-S6 119°; C4-C5-C7-F8 -36°", "delta_e_kj_per_mol": 4.61}

## O=C(/C=C(/O)C(F)F)CC1CCC1

{"conformer": "1", "shape": "O1-C2-C3-C4 -5°; C3-C4-O5-H15 172°; C3-C4-C6-F7 93°; O1-C2-C9-C10 -5°; C2-C9-C10-C11 -174°", "delta_e_kj_per_mol": 0.00}
{"conformer": "2", "shape": "O1-C2-C3-C4 4°; C3-C4-O5-H15 -172°; C3-C4-C6-F7 154°; O1-C2-C9-C10 100°; C2-C9-C10-C11 -170°", "delta_e_kj_per_mol": 1.61}
{"conformer": "3", "shape": "O1-C2-C3-C4 -5°; C3-C4-O5-H15 171°; C3-C4-C6-F7 92°; O1-C2-C9-C10 -3°; C2-C9-C10-C11 -172°", "delta_e_kj_per_mol": 3.13}
{"conformer": "4", "shape": "O1-C2-C3-C4 -5°; C3-C4-O5-H15 171°; C3-C4-C6-F7 93°; O1-C2-C9-C10 5°; C2-C9-C10-C11 173°", "delta_e_kj_per_mol": 3.15}

## CC(=O)Nc1ccon1

{"conformer": "1", "shape": "C1-C2-N4-C5 179°; C2-N4-C5-C6 1°", "delta_e_kj_per_mol": 0.00}
{"conformer": "2", "shape": "C1-C2-N4-C5 1°; C2-N4-C5-C6 180°", "delta_e_kj_per_mol": 12.93}
{"conformer": "3", "shape": "C1-C2-N4-C5 0°; C2-N4-C5-C6 0°", "delta_e_kj_per_mol": 16.33}
{"conformer": "4", "shape": "C1-C2-N4-C5 178°; C2-N4-C5-C6 -180°", "delta_e_kj_per_mol": 30.14}